Enthalpies of isomers, computed (gas phase, 298.15 K):

C12H14ClN (±1 kJ/mol):

isomer	ΔH relative to the lowest isomer listed (kJ/mol)
C=C(C)/C(Cc1ccc(Cl)cc1)=N/C	0.0
C=C(C)/C(Cc1ccc(Cl)cc1)=N\C	5.1

C9H14O3 (±0.9 kJ/mol):

isomer	ΔH relative to the lowest isomer listed (kJ/mol)
C=CO[C@H](/C=C/CC)CC(=O)O	0.0
C=CO[C@H](/C=C\CC)CC(=O)O	7.3

C15H19ClN2O5S (±1.4 kJ/mol):

isomer	ΔH relative to the lowest isomer listed (kJ/mol)
C[C@]1([N+](=O)[O-])CCC[C@@](Cl)([C@](O)(CSc2ccccc2)[N+](=O)[O-])C1	11.8
C[C@]1([N+](=O)[O-])CCC[C@](Cl)([C@](O)(CSc2ccccc2)[N+](=O)[O-])C1	1.1
C[C@]1([N+](=O)[O-])CCC[C@@](Cl)([C@@](O)(CSc2ccccc2)[N+](=O)[O-])C1	9.3
C[C@]1([N+](=O)[O-])CCC[C@](Cl)([C@@](O)(CSc2ccccc2)[N+](=O)[O-])C1	0.0

C11H14N2O2S (±1.1 kJ/mol):

isomer	ΔH relative to the lowest isomer listed (kJ/mol)
C(=N\[C@H]1CCCOC1)/[C@@H]1CSc2ncoc21	6.5
C(=N\[C@H]1CCCOC1)/[C@H]1CSc2ncoc21	0.0
C(=N/[C@H]1CCCOC1)/[C@@H]1CSc2ncoc21	17.0
C(=N/[C@H]1CCCOC1)/[C@H]1CSc2ncoc21	20.7

C6H9NO2S (±1.9 kJ/mol):

isomer	ΔH relative to the lowest isomer listed (kJ/mol)
OCCONc1ccsc1	184.5
Cn1cccc1S(C)(=O)=O	30.6
OCCc1cc(CO)ns1	0.0

C6H9NO2 (±0.8 kJ/mol):

isomer	ΔH relative to the lowest isomer listed (kJ/mol)
COC/C=C\[C@H](O)C#N	0.0
COC/C=C/[C@H](O)C#N	8.1